**Calculated deprotonation enthalpies of Nc1cc(O)n[nH]1 (isolated molecules, 298.15 K, ±0.019 eV)**

ion formed	atom	deprotonation enthalpy (eV)
Nc1cc(O)n[n-]1	N	15.243
Nc1cc([O-])n[nH]1	O	15.475
[NH-]c1cc(O)n[nH]1	N	15.541